# Tautomeric equilibria (computed, isolated molecules, 298.15 K, from a machine-learned potential, ±2 kJ/mol)

tautomer A                          tautomer B                          ΔH (A to B) (kJ/mol)  ΔG (A to B) (kJ/mol)
CC(=O)CCNC(=O)C(N)c1ccc(F)cc1       CC(O)=CCNC(=O)C(N)c1ccc(F)cc1       28                    33
CC(=O)CCNC(=O)C(N)c1ccc(F)cc1       C=C(O)CCNC(O)C(=N)c1ccc(F)cc1       148                   150
CC(=O)CCNC(=O)C(N)c1ccc(F)cc1       C=C(O)CCNC(O)=C(N)c1ccc(F)cc1       147                   151
CC(=O)CCNC(=O)C(N)c1ccc(F)cc1       CC(=O)CCNC(O)=C(N)c1ccc(F)cc1       94                    94
C=CC1CCC(C(F)F)C1=O                 C=CC1CCC(C(F)F)=C1O                 39                    37
C=CC1CCC(C(F)F)C1=O                 CC=C1CCC(C(F)F)=C1O                 12                    8
C=CC1CCC(C(F)F)C1=O                 CC=C1CCC(C(F)F)C1=O                 -22                   -24
C=CC1CCC(C(F)F)C1=O                 C=CC1=C(O)C(C(F)F)CC1               17                    17
CC(C)(C)C1CC(C=O)CO1                CC(C)(C)C1CC(=CO)CO1                35                    35
CS(=O)(=O)CNC(=O)C(CF)[N+](=O)[O-]  CS(=O)(=O)CN=C(O)C(CF)=[N+]([O-])O  100                   101
CS(=O)(=O)CNC(=O)C(CF)[N+](=O)[O-]  CS(=O)(=O)CNC(O)=C(CF)[N+](=O)[O-]  32                    34
CS(=O)(=O)CNC(=O)C(CF)[N+](=O)[O-]  CS(=O)(=O)CN=C(O)C(CF)[N+](=O)[O-]  49                    50
CS(=O)(=O)CNC(=O)C(CF)[N+](=O)[O-]  CS(=O)(=O)CNC(=O)C(CF)=[N+]([O-])O  30                    30
CNc1cccc(OC(C)=O)c1                 C=C(O)Oc1cccc(NC)c1                 102                   104
O=CCNC(=O)Cc1ccncc1                 O=C(C=C1C=CNC=C1)NC=CO              64                    68
O=CCNC(=O)Cc1ccncc1                 O=C(Cc1ccncc1)NC=CO                 14                    17
O=CCNC(=O)Cc1ccncc1                 O=CCNC(O)=Cc1ccncc1                 82                    83
O=CCNC(=O)Cc1ccncc1                 O=CC=NC(=O)CC1C=CNC=C1              157                   158